**Reaction enthalpies from bond strengths (calculated, gas phase, 298.15 K, bond dissociation enthalpies in kJ/mol, ±2 kJ/mol)**

CN(C)CCc1cccc(F)c1 + OO -> OCc1cccc(F)c1 + CN(C)CO; broken C-C in CN(C)CCc1cccc(F)c1 289.0, O-O in OO 209.5; formed C-O in OCc1cccc(F)c1 339.5, C-O in CN(C)CO 377.3; ΔH 498.5 - 716.8 = -218.3 kJ/mol